**Bond dissociation enthalpy by substituent, calculated (gas phase, 298.15 K, from a machine-learned potential, ±2 kJ/mol)**

substituent: molecule; product; bond dissociation enthalpy (kJ/mol)
fluoro: N=C(Cc1ccco1)OCF; N=C([CH]c1ccco1)OCF + [H]; 337
vinyl: C=CCOC(=N)Cc1ccco1; C=CCOC(=N)[CH]c1ccco1 + [H]; 340
acetyl: CC(=O)COC(=N)Cc1ccco1; CC(=O)COC(=N)[CH]c1ccco1 + [H]; 343
ethynyl: C#CCOC(=N)Cc1ccco1; C#CCOC(=N)[CH]c1ccco1 + [H]; 345
H: COC(=N)Cc1ccco1; COC(=N)[CH]c1ccco1 + [H]; 349
dimethylamino: CN(C)COC(=N)Cc1ccco1; CN(C)COC(=N)[CH]c1ccco1 + [H]; 349
nitro: N=C(Cc1ccco1)OC[N+](=O)[O-]; N=C([CH]c1ccco1)OC[N+](=O)[O-] + [H]; 349
propargyl: C#CCCOC(=N)Cc1ccco1; C#CCCOC(=N)[CH]c1ccco1 + [H]; 349

dimethylamino: CN(C)c1cccc(C(=O)NCCN)c1; CN(C)c1c[c]cc(C(=O)NCCN)c1 + [H]; 466
tert-butyl: CC(C)(C)c1cccc(C(=O)NCCN)c1; CC(C)(C)c1c[c]cc(C(=O)NCCN)c1 + [H]; 470
acetamido: CC(=O)Nc1cccc(C(=O)NCCN)c1; CC(=O)Nc1c[c]cc(C(=O)NCCN)c1 + [H]; 470
methoxy: COc1cccc(C(=O)NCCN)c1; COc1c[c]cc(C(=O)NCCN)c1 + [H]; 471
amino: NCCNC(=O)c1cccc(N)c1; NCCNC(=O)c1c[c]cc(N)c1 + [H]; 471
methyl: Cc1cccc(C(=O)NCCN)c1; Cc1c[c]cc(C(=O)NCCN)c1 + [H]; 471
aminomethyl: NCCNC(=O)c1cccc(CN)c1; NCCNC(=O)c1c[c]cc(CN)c1 + [H]; 471
H: NCCNC(=O)c1ccccc1; NCCNC(=O)c1c[c]ccc1 + [H]; 471
phenyl: NCCNC(=O)c1cccc(-c2ccccc2)c1; NCCNC(=O)c1c[c]cc(-c2ccccc2)c1 + [H]; 471
hydroxy: NCCNC(=O)c1cccc(O)c1; NCCNC(=O)c1c[c]cc(O)c1 + [H]; 472
bromo: NCCNC(=O)c1cccc(Br)c1; NCCNC(=O)c1c[c]cc(Br)c1 + [H]; 472
mercapto: NCCNC(=O)c1cccc(S)c1; NCCNC(=O)c1c[c]cc(S)c1 + [H]; 472
chloro: NCCNC(=O)c1cccc(Cl)c1; NCCNC(=O)c1c[c]cc(Cl)c1 + [H]; 472
acetoxy: CC(=O)Oc1cccc(C(=O)NCCN)c1; CC(=O)Oc1c[c]cc(C(=O)NCCN)c1 + [H]; 472
methoxycarbonyl: COC(=O)c1cccc(C(=O)NCCN)c1; COC(=O)c1c[c]cc(C(=O)NCCN)c1 + [H]; 473
fluoro: NCCNC(=O)c1cccc(F)c1; NCCNC(=O)c1c[c]cc(F)c1 + [H]; 473
carboxy: NCCNC(=O)c1cccc(C(=O)O)c1; NCCNC(=O)c1c[c]cc(C(=O)O)c1 + [H]; 473
methylsulfonyl: CS(=O)(=O)c1cccc(C(=O)NCCN)c1; CS(=O)(=O)c1c[c]cc(C(=O)NCCN)c1 + [H]; 474
cyano: N#Cc1cccc(C(=O)NCCN)c1; N#Cc1c[c]cc(C(=O)NCCN)c1 + [H]; 474
formyl: NCCNC(=O)c1cccc(C=O)c1; NCCNC(=O)c1c[c]cc(C=O)c1 + [H]; 478